Electron affinities of radicals, computed (isolated molecules, 298.15 K, ±1.9 kJ/mol):

radical          anion             electron affinity (kJ/mol)
O[N]C1CCNC1      O[N-]C1CCNC1      34
O[N]C1CCCNC1     O[N-]C1CCCNC1     47
O[N]C1CCOC1      O[N-]C1CCOC1      52
O[N]C1CCCCSC1    O[N-]C1CCCCSC1    61
O[N]C1CCCCN1     O[N-]C1CCCCN1     62
[O]NC1CCCCSC1    [O-]NC1CCCCSC1    65
[O]NC1CCCCN1     [O-]NC1CCCCN1     66
[O]NC1CCNC1      [O-]NC1CCNC1      67
[O]NC1CCOC1      [O-]NC1CCOC1      68
[O]NC1CCCNC1     [O-]NC1CCCNC1     68
[O]NC1CCCCS1     [O-]NC1CCCCS1     75
O[N]C1CCCC(O)N1  O[N-]C1CCCC(O)N1  76
ONC#CC1C[N]C1    ONC#CC1C[N-]C1    77
O[N]C1CCON1      O[N-]C1CCON1      86
[O]NC1CCNS1      [O-]NC1CCNS1      86
[O]NC1CCCC(O)N1  [O-]NC1CCCC(O)N1  89
ONC1CCC[N]C1     ONC1CCC[N-]C1     90
ONC1CC[N]C1      ONC1CC[N-]C1      92
ONC1CCO[N]1      ONC1CCO[N-]1      103
[O]NC1CCON1      [O-]NC1CCON1      103
[O]NC#CC1CNC1    [O-]NC#CC1CNC1    108
[O]NC1CC(Cl)N1   [O-]NC1CC(Cl)N1   112
ONC1CC[N]S1      ONC1CC[N-]S1      124
ONC1CCCC[N]1     ONC1CCCC[N-]1     147
O[N]C#CC1CNC1    O[N-]C#CC1CNC1    148
ONC1CCCC(O)[N]1  ONC1CCCC(O)[N-]1  160
[O]C1CCCC(NO)N1  [O-]C1CCCC(NO)N1  223
ON=Cn1nnnc1[S]   ON=Cn1nnnc1[S-]   354